**Calculated reaction enthalpies from bond strengths (isolated molecules, 298.15 K, bond dissociation enthalpies in kJ/mol, from a machine-learned potential, ±1.8 kJ/mol)**

N#CCOCC#N + [H][H] (hydrogen) → CC#N (acetonitrile) + N#CCO; broken C-O in N#CCOCC#N 320, H-H in [H][H] (hydrogen) 435; formed C-H in CC#N (acetonitrile) 403, O-H in N#CCO 449; ΔH 755 - 852 = -97 kJ/mol